Computed reaction energies (isolated molecules, 298.15 K, machine-learned potential, ±0.8 kcal/mol)

| reaction | type | reaction enthalpy (kcal/mol) | Gibbs energy of reaction (kcal/mol) |
| --- | --- | --- | --- |
| CS(=O)(=O)c1cccc(S(=O)(=O)NCBr)c1 + chlorine, ClCl -> CS(=O)(=O)c1cccc(S(=O)(=O)NC(Cl)Br)c1 + hydrogen chloride, Cl | chlorination of a saturated carbon | -23.9 | -23.2 |
| CCC1CC(S)C(=O)O1 + methane, C -> ethane, CC + CC1CC(S)C(=O)O1 | exchange of groups with methane | 2.9 | 2.1 |
| CN(C)C=NC(=O)CS(C)(=O)=O + chlorine, ClCl -> CN(C)C=NC(=O)CS(=O)(=O)CCl + hydrogen chloride, Cl | chlorination of a saturated carbon | -23.5 | -22.6 |